Computed forces (±0.9 kJ/mol/Å), one bond to hydrogen stretched or pressed. Atoms in the order of the SMILES, hydrogens last

molecule	bond	relaxed length (Å)	length (Å)	force on H, away from its neighbour (kJ/mol/Å)	energy above the relaxed shape (kJ/mol)
N#CC/C(=N\O)C(F)(F)F	C3–H11	1.089	1.307	-383.8	51.3
COCC(=O)/C=C(\O)Cl	C1–H11	1.094	1.422	-411.2	92.0